Conformers, computed (isolated molecules, atoms numbered as in the SMILES, hydrogens last, machine-learned potential, ±0.1 kcal/mol):

**SCCc1ccco1**

| conformer | shape | ΔE (kcal/mol) |
| --- | --- | --- |
| 1 | H9-S1-C2-C3 -58°; S1-C2-C3-C4 66°; C2-C3-C4-C5 -108° | 0.00 |
| 2 | H9-S1-C2-C3 -66°; S1-C2-C3-C4 -179°; C2-C3-C4-C5 112° | 0.76 |
| 3 | H9-S1-C2-C3 -64°; S1-C2-C3-C4 -177°; C2-C3-C4-C5 -112° | 0.76 |
| 4 | H9-S1-C2-C3 57°; S1-C2-C3-C4 -71°; C2-C3-C4-C5 -91° | 1.45 |
| 5 | H9-S1-C2-C3 -179°; S1-C2-C3-C4 -180°; C2-C3-C4-C5 -111° | 1.50 |

**[N-]=[N+]=NC(=O)CCBr**

| conformer | shape | ΔE (kcal/mol) |
| --- | --- | --- |
| 1 | N2-N3-C4-O5 0°; N3-C4-C6-C7 179°; C4-C6-C7-Br8 -180° | 0.00 |
| 2 | N2-N3-C4-O5 0°; N3-C4-C6-C7 -154°; C4-C6-C7-Br8 71° | 0.15 |
| 3 | N2-N3-C4-O5 3°; N3-C4-C6-C7 47°; C4-C6-C7-Br8 61° | 0.52 |

**[N-]=[N+]=NC(=O)CC[N+](=O)[O-]**

| conformer | shape | ΔE (kcal/mol) |
| --- | --- | --- |
| 1 | N2-N3-C4-O5 1°; N3-C4-C6-C7 161°; C4-C6-C7-N8 -67°; C6-C7-N8-O9 -5° | 0.00 |
| 2 | N2-N3-C4-O5 0°; N3-C4-C6-C7 -177°; C4-C6-C7-N8 -179°; C6-C7-N8-O9 83° | 1.12 |

**[SiH3]CCBr**

| conformer | shape | ΔE (kcal/mol) |
| --- | --- | --- |
| 1 | Si1-C2-C3-Br4 180° | 0.00 |
| 2 | Si1-C2-C3-Br4 61° | 0.70 |

**[SiH3]CCCCl**

| conformer | shape | ΔE (kcal/mol) |
| --- | --- | --- |
| 1 | Si1-C2-C3-C4 178°; C2-C3-C4-Cl5 64° | 0.00 |
| 2 | Si1-C2-C3-C4 -180°; C2-C3-C4-Cl5 -180° | 0.09 |
| 3 | Si1-C2-C3-C4 66°; C2-C3-C4-Cl5 62° | 0.55 |
| 4 | Si1-C2-C3-C4 -68°; C2-C3-C4-Cl5 -179° | 1.05 |
| 5 | Si1-C2-C3-C4 -75°; C2-C3-C4-Cl5 68° | 1.68 |

**[SiH3]CCCc1ccccc1**

| conformer | shape | ΔE (kcal/mol) |
| --- | --- | --- |
| 1 | Si1-C2-C3-C4 180°; C2-C3-C4-C5 63°; C3-C4-C5-C6 -103° | 0.00 |
| 2 | Si1-C2-C3-C4 180°; C2-C3-C4-C5 180°; C3-C4-C5-C6 -89° | 0.16 |
| 3 | Si1-C2-C3-C4 -67°; C2-C3-C4-C5 -60°; C3-C4-C5-C6 110° | 0.39 |
| 4 | Si1-C2-C3-C4 65°; C2-C3-C4-C5 179°; C3-C4-C5-C6 -85° | 0.82 |
| 5 | Si1-C2-C3-C4 -82°; C2-C3-C4-C5 60°; C3-C4-C5-C6 -118° | 1.17 |